Conformers (computed, gas phase, atoms numbered as in the SMILES, hydrogens last, machine-learned potential, ±0.004 eV)

CN(C)CCCCCO:

conformer,shape,energy above the lowest (eV)
1,C1-N2-C4-C5 68°; N2-C4-C5-C6 67°; C4-C5-C6-C7 -77°; C5-C6-C7-C8 117°; C6-C7-C8-O9 -57°; hydrogen bond O9-H···N2 1.87 Å,0.000
2,C1-N2-C4-C5 -172°; N2-C4-C5-C6 51°; C4-C5-C6-C7 58°; C5-C6-C7-C8 175°; C6-C7-C8-O9 -179°,0.067
3,C1-N2-C4-C5 66°; N2-C4-C5-C6 57°; C4-C5-C6-C7 176°; C5-C6-C7-C8 -180°; C6-C7-C8-O9 -179°,0.076
4,C1-N2-C4-C5 171°; N2-C4-C5-C6 -173°; C4-C5-C6-C7 -180°; C5-C6-C7-C8 -179°; C6-C7-C8-O9 -63°,0.078
5,C1-N2-C4-C5 67°; N2-C4-C5-C6 59°; C4-C5-C6-C7 -176°; C5-C6-C7-C8 65°; C6-C7-C8-O9 61°,0.089

CO[C@@]1(C)CC[C@@](N)(F)CC[C@@]1(C)Br:

conformer,shape,energy above the lowest (eV)
1,C1-O2-C3-C4 -56°; C6-C7-N8-H25 -179°,0.000
2,C1-O2-C3-C4 -45°; C6-C7-N8-H25 173°,0.033
3,C1-O2-C3-C4 41°; C6-C7-N8-H25 57°,0.092
4,C1-O2-C3-C4 -153°; C6-C7-N8-H25 170°,0.128
5,C1-O2-C3-C4 64°; C6-C7-N8-H25 171°,0.132

ONc1cnn[nH]1:

conformer,shape,energy above the lowest (eV)
1,H8-O1-N2-C3 129°; O1-N2-C3-C4 160°,0.000
2,H8-O1-N2-C3 117°; O1-N2-C3-C4 0°,0.066

C[C@@](CC(F)(F)F)(c1ocnc1O)C(F)(F)F:

conformer,shape,energy above the lowest (eV)
1,C1-C2-C3-C4 53°; C2-C3-C4-F5 -72°; C1-C2-C8-O9 -162°; N11-C12-O13-H24 1°; C1-C2-C14-F15 179°,0.000
2,C1-C2-C3-C4 49°; C2-C3-C4-F5 167°; C1-C2-C8-O9 24°; N11-C12-O13-H24 -1°; C1-C2-C14-F15 57°,0.005
3,C1-C2-C3-C4 -66°; C2-C3-C4-F5 169°; C1-C2-C8-O9 26°; N11-C12-O13-H24 1°; C1-C2-C14-F15 53°,0.119
4,C1-C2-C3-C4 -65°; C2-C3-C4-F5 169°; C1-C2-C8-O9 -174°; N11-C12-O13-H24 0°; C1-C2-C14-F15 52°,0.127

c1ccc2cc(SC[C@@H]3CCNC3)ccc2c1:

conformer,shape,energy above the lowest (eV)
1,C5-C6-S7-C8 119°; C6-S7-C8-C9 -61°; S7-C8-C9-C10 -62°,0.000
2,C5-C6-S7-C8 118°; C6-S7-C8-C9 -58°; S7-C8-C9-C10 -59°,0.002
3,C5-C6-S7-C8 -125°; C6-S7-C8-C9 59°; S7-C8-C9-C10 174°,0.015
4,C5-C6-S7-C8 58°; C6-S7-C8-C9 59°; S7-C8-C9-C10 178°,0.039
5,C5-C6-S7-C8 -65°; C6-S7-C8-C9 -59°; S7-C8-C9-C10 -63°,0.053